## Bond lengths and angles (computed, gas phase, atoms numbered as in the SMILES, hydrogens last)

### NC[C@@H](CO)Cc1ccco1

| bond | length (Å) |
| --- | --- |
| N1-C2 | 1.471 |
| C2-C3 | 1.528 |
| C3-C4 | 1.527 |
| C4-O5 | 1.413 |
| C3-C6 | 1.537 |
| C6-C7 | 1.485 |
| C7:C8 | 1.357 |
| C8:C9 | 1.433 |
| C9:C10 | 1.353 |
| C10:O11 | 1.363 |
| O11:C7 | 1.369 |
| N1-H12 | 1.011 |
| N1-H13 | 1.013 |
| C2-H14 | 1.094 |
| C2-H15 | 1.091 |
| C3-H16 | 1.095 |
| C4-H17 | 1.091 |
| C4-H18 | 1.097 |
| O5-H19 | 0.970 |
| C6-H20 | 1.090 |
| C6-H21 | 1.090 |
| C8-H22 | 1.076 |
| C9-H23 | 1.075 |
| C10-H24 | 1.074 |

| angle | value (degrees) |
| --- | --- |
| N1-C2-C3 | 111.4 |
| C2-C3-C4 | 111.5 |
| C2-C3-C6 | 112.9 |
| C4-C3-C6 | 110.3 |
| C3-C4-O5 | 113.3 |
| C3-C6-C7 | 113.9 |
| C6-C7-C8 | 133.9 |
| C6-C7-O11 | 116.4 |
| C8-C7-O11 | 109.6 |
| C7-C8-C9 | 106.7 |
| C8-C9-C10 | 106.0 |
| C9-C10-O11 | 110.5 |
| C10-O11-C7 | 107.2 |

### CNc1nccc([C@@H](CNC(=O)[C@@]2(C=O)CCO2)C(=O)OC)n1

| bond | length (Å) |
| --- | --- |
| C1-N2 | 1.445 |
| N2-C3 | 1.351 |
| C3:N4 | 1.345 |
| N4:C5 | 1.326 |
| C5:C6 | 1.389 |
| C6:C7 | 1.388 |
| C7-C8 | 1.510 |
| C8-C9 | 1.539 |
| C9-N10 | 1.444 |
| N10-C11 | 1.345 |
| C11=O12 | 1.224 |
| C11-C13 | 1.515 |
| C13-C14 | 1.524 |
| C14=O15 | 1.205 |
| C13-C16 | 1.530 |
| C16-C17 | 1.532 |
| C17-O18 | 1.456 |
| C8-C19 | 1.517 |
| C19=O20 | 1.206 |
| C19-O21 | 1.333 |
| O21-C22 | 1.437 |
| C7:N23 | 1.334 |
| N23:C3 | 1.342 |
| O18-C13 | 1.451 |
| C1-H24 | 1.086 |
| C1-H25 | 1.089 |
| C1-H26 | 1.091 |
| N2-H27 | 1.003 |
| C5-H28 | 1.083 |
| C6-H29 | 1.079 |
| C8-H30 | 1.091 |
| C9-H31 | 1.088 |
| C9-H32 | 1.087 |
| N10-H33 | 1.009 |
| C14-H34 | 1.101 |
| C16-H35 | 1.085 |
| C16-H36 | 1.085 |
| C17-H37 | 1.088 |
| C17-H38 | 1.088 |
| C22-H39 | 1.083 |
| C22-H40 | 1.086 |
| C22-H41 | 1.087 |

| angle | value (degrees) |
| --- | --- |
| C1-N2-C3 | 122.6 |
| N2-C3-N4 | 116.3 |
| N2-C3-N23 | 117.3 |
| N4-C3-N23 | 126.4 |
| C3-N4-C5 | 115.4 |
| N4-C5-C6 | 123.2 |
| C5-C6-C7 | 116.5 |
| C6-C7-C8 | 120.4 |
| C6-C7-N23 | 121.9 |
| C8-C7-N23 | 117.8 |
| C7-C8-C9 | 113.5 |
| C7-C8-C19 | 110.7 |
| C9-C8-C19 | 108.0 |
| C8-C9-N10 | 112.8 |

### C=C(C)[C@@H]1C=COC1

| bond | length (Å) |
| --- | --- |
| C1=C2 | 1.335 |
| C2-C3 | 1.500 |
| C2-C4 | 1.511 |
| C4-C5 | 1.513 |
| C5=C6 | 1.331 |
| C6-O7 | 1.364 |
| O7-C8 | 1.443 |
| C8-C4 | 1.544 |
| C1-H9 | 1.081 |
| C1-H10 | 1.082 |
| C3-H11 | 1.088 |
| C3-H12 | 1.090 |
| C3-H13 | 1.092 |
| C4-H14 | 1.090 |
| C5-H15 | 1.077 |
| C6-H16 | 1.078 |
| C8-H17 | 1.090 |
| C8-H18 | 1.087 |

| angle | value (degrees) |
| --- | --- |
| C1-C2-C3 | 122.3 |
| C1-C2-C4 | 120.7 |
| C3-C2-C4 | 117.0 |
| C2-C4-C5 | 113.2 |
| C2-C4-C8 | 113.6 |
| C5-C4-C8 | 99.8 |
| C4-C5-C6 | 108.8 |
| C5-C6-O7 | 115.1 |
| C6-O7-C8 | 105.8 |
| O7-C8-C4 | 107.3 |

### CS(=O)(=O)c1ccc(N=[N+]=[N-])cc1

| bond | length (Å) |
| --- | --- |
| C1-S2 | 1.767 |
| S2=O3 | 1.433 |
| S2=O4 | 1.433 |
| S2-C5 | 1.762 |
| C5:C6 | 1.390 |
| C6:C7 | 1.388 |
| C7:C8 | 1.395 |
| C8-N9 | 1.415 |
| N9=N10 | 1.238 |
| N10=N11 | 1.131 |
| C8:C12 | 1.395 |
| C12:C13 | 1.385 |
| C13:C5 | 1.393 |
| C1-H14 | 1.088 |
| C1-H15 | 1.086 |
| C1-H16 | 1.086 |
| C6-H17 | 1.081 |
| C7-H18 | 1.082 |
| C12-H19 | 1.080 |
| C13-H20 | 1.080 |

| angle | value (degrees) |
| --- | --- |
| C1-S2-O3 | 107.5 |
| C1-S2-O4 | 107.6 |
| C1-S2-C5 | 103.6 |
| O3-S2-O4 | 120.9 |
| O3-S2-C5 | 107.9 |
| O4-S2-C5 | 108.0 |
| S2-C5-C6 | 119.4 |
| S2-C5-C13 | 119.6 |
| C6-C5-C13 | 121.0 |
| C5-C6-C7 | 119.6 |
| C6-C7-C8 | 119.5 |
| C7-C8-N9 | 123.6 |
| C7-C8-C12 | 120.7 |
| N9-C8-C12 | 115.7 |

### C=CCNc1cccc(NC(C)=O)c1

| bond | length (Å) |
| --- | --- |
| C1=C2 | 1.331 |
| C2-C3 | 1.495 |
| C3-N4 | 1.452 |
| N4-C5 | 1.389 |
| C5:C6 | 1.401 |
| C6:C7 | 1.384 |
| C7:C8 | 1.389 |
| C8:C9 | 1.394 |
| C9-N10 | 1.407 |
| N10-C11 | 1.369 |
| C11-C12 | 1.512 |
| C11=O13 | 1.216 |
| C9:C14 | 1.394 |
| C14:C5 | 1.398 |
| C1-H15 | 1.082 |
| C1-H16 | 1.080 |
| C2-H17 | 1.084 |
| C3-H18 | 1.097 |
| C3-H19 | 1.092 |
| N4-H20 | 1.007 |
| C6-H21 | 1.082 |
| C7-H22 | 1.081 |
| C8-H23 | 1.082 |
| N10-H24 | 1.005 |
| C12-H25 | 1.090 |
| C12-H26 | 1.084 |
| C12-H27 | 1.089 |
| C14-H28 | 1.075 |

| angle | value (degrees) |
| --- | --- |
| C1-C2-C3 | 123.7 |
| C2-C3-N4 | 109.5 |
| C3-N4-C5 | 120.3 |
| N4-C5-C6 | 119.1 |
| N4-C5-C14 | 121.1 |
| C6-C5-C14 | 119.8 |
| C5-C6-C7 | 119.9 |
| C6-C7-C8 | 120.9 |
| C7-C8-C9 | 119.2 |
| C8-C9-N10 | 116.9 |
| C8-C9-C14 | 120.7 |
| N10-C9-C14 | 122.4 |
| C9-N10-C11 | 129.3 |
| N10-C11-C12 | 113.6 |